**Vibrations (computed, isolated molecules, harmonic)**

**Fc1ccc(CO/C=C/C2CCC2)cc1, C13H15FO**

Harmonic vibrations (cm^-1): 25, 26, 45, 93, 97, 142, 168, 219, 281, 300, 334, 374, 411, 420, 422, 432, 499, 531, 597, 642, 677, 709, 768, 784, 815, 826, 832, 841, 857, 913, 937, 948, 952, 960, 981, 986, 995, 1034, 1039, 1048, 1104, 1114, 1174, 1184, 1201, 1205, 1228, 1249, 1254, 1256, 1264, 1270, 1282, 1296, 1307, 1318, 1329, 1350, 1393, 1410, 1450, 1481, 1491, 1502, 1517, 1553, 1646, 1661, 1704, 3025, 3047, 3052, 3058, 3068, 3096, 3113, 3116, 3132, 3169, 3173, 3191, 3198, 3215, 3216
Zero-point energy: 658 kJ/mol
Entropy at 298.15 K (vibrations below 60 cm^-1 counted as 60): 490.0 J/(mol K)
Rotational constants (GHz): 0.840, 0.323, 0.266

**Fc1ccc(CO/C=C/[C@H]2CO2)cc1, C11H11FO2**

Harmonic vibrations (cm^-1): 23, 31, 60, 108, 123, 162, 185, 294, 306, 340, 385, 412, 420, 425, 482, 497, 547, 632, 646, 709, 773, 809, 832, 834, 842, 860, 873, 952, 961, 962, 980, 991, 1033, 1042, 1096, 1114, 1150, 1164, 1175, 1192, 1212, 1234, 1267, 1281, 1288, 1299, 1320, 1334, 1362, 1398, 1447, 1453, 1504, 1531, 1554, 1646, 1662, 1711, 3033, 3102, 3104, 3132, 3173, 3192, 3196, 3198, 3203, 3217, 3218
Zero-point energy: 519 kJ/mol
Entropy at 298.15 K (vibrations below 60 cm^-1 counted as 60): 468.3 J/(mol K)
Rotational constants (GHz): 0.993, 0.381, 0.316

**Fc1ccc(CO/C=C\[C@H]2CO2)cc1, C11H11FO2**

Harmonic vibrations (cm^-1): 13, 23, 50, 68, 122, 137, 211, 280, 305, 331, 358, 396, 420, 426, 502, 545, 578, 641, 700, 709, 763, 768, 831, 834, 840, 851, 857, 934, 950, 960, 977, 983, 1033, 1051, 1100, 1113, 1135, 1158, 1169, 1176, 1197, 1233, 1249, 1266, 1281, 1304, 1320, 1333, 1369, 1397, 1449, 1471, 1506, 1530, 1553, 1645, 1661, 1724, 3022, 3102, 3105, 3158, 3165, 3175, 3197, 3200, 3206, 3217, 3217
Zero-point energy: 518 kJ/mol
Entropy at 298.15 K (vibrations below 60 cm^-1 counted as 60): 473.1 J/(mol K)
Rotational constants (GHz): 1.373, 0.306, 0.264

**Fc1ccc(CO/C=C\OC(F)(F)F)cc1, C10H8F4O2**

Harmonic vibrations (cm^-1): 14, 39, 49, 57, 85, 129, 174, 187, 238, 309, 339, 383, 421, 424, 435, 440, 500, 522, 561, 599, 627, 643, 678, 708, 745, 766, 807, 832, 840, 858, 900, 916, 954, 957, 980, 1034, 1050, 1066, 1115, 1173, 1183, 1210, 1234, 1264, 1267, 1297, 1303, 1320, 1330, 1359, 1396, 1432, 1453, 1511, 1554, 1647, 1662, 1746, 3071, 3120, 3181, 3196, 3212, 3217, 3217, 3238
Zero-point energy: 444 kJ/mol
Entropy at 298.15 K (vibrations below 60 cm^-1 counted as 60): 498.1 J/(mol K)
Rotational constants (GHz): 0.700, 0.435, 0.321

**Fc1ccc(CO/C=C/c2ccco2)cc1, C13H11FO2**

Harmonic vibrations (cm^-1): 26, 27, 39, 98, 111, 140, 162, 258, 275, 324, 363, 382, 420, 422, 431, 491, 522, 598, 603, 643, 682, 709, 736, 769, 793, 809, 830, 833, 843, 858, 872, 899, 949, 954, 958, 982, 989, 1030, 1034, 1047, 1102, 1114, 1174, 1183, 1188, 1228, 1254, 1265, 1291, 1298, 1312, 1320, 1337, 1358, 1398, 1426, 1450, 1503, 1541, 1553, 1611, 1646, 1661, 1709, 3029, 3100, 3172, 3197, 3213, 3216, 3217, 3219, 3256, 3268, 3295
Zero-point energy: 550 kJ/mol
Entropy at 298.15 K (vibrations below 60 cm^-1 counted as 60): 487.1 J/(mol K)
Rotational constants (GHz): 0.896, 0.258, 0.225

**Fc1ccc(CO/C=C\c2ccco2)cc1, C13H11FO2**

Harmonic vibrations (cm^-1): 14, 24, 43, 76, 105, 135, 202, 221, 295, 312, 330, 394, 421, 425, 490, 507, 560, 609, 634, 645, 687, 709, 742, 759, 768, 789, 824, 832, 845, 856, 880, 901, 919, 940, 955, 985, 1004, 1030, 1033, 1060, 1110, 1116, 1135, 1170, 1177, 1224, 1233, 1250, 1266, 1271, 1306, 1321, 1334, 1392, 1408, 1443, 1455, 1504, 1537, 1553, 1617, 1645, 1661, 1706, 3023, 3100, 3166, 3177, 3190, 3216, 3217, 3220, 3262, 3283, 3293
Zero-point energy: 550 kJ/mol
Entropy at 298.15 K (vibrations below 60 cm^-1 counted as 60): 487.8 J/(mol K)
Rotational constants (GHz): 1.037, 0.250, 0.222